Calculated positions (Å), relaxed molecules. Atoms in the order of the SMILES, hydrogens last

C1: at (0.406, -0.558, 3.288)
C2: at (0.748, 0.246, 2.285)
C3: at (0.047, 0.258, 0.965)
C4: at (0.996, 0.120, -0.207)
O5: at (2.201, 0.102, -0.068)
C6: at (0.426, 0.022, -1.576)
C7: at (-0.880, 0.070, -1.873)
C8: at (-1.331, -0.026, -3.272)
O9: at (-2.495, 0.013, -3.599)
H10: at (0.931, -0.531, 4.231)
H11: at (-0.407, -1.265, 3.191)
H12: at (1.574, 0.935, 2.399)
H13: at (-0.498, 1.198, 0.826)
H14: at (-0.699, -0.538, 0.917)
H15: at (1.164, -0.089, -2.362)
H16: at (-1.651, 0.182, -1.124)
H17: at (-0.530, -0.140, -4.023)

SMILES: C=CCC(=O)/C=C/C=O


C1: at (-0.267, -0.388, -3.419)
C2: at (-0.515, -0.320, -2.113)
C3: at (-1.265, 0.810, -1.491)
S4: at (-0.324, 1.714, -0.227)
C5: at (0.263, 0.424, 0.803)
C6: at (1.576, 0.296, 0.978)
O7: at (2.043, -0.611, 1.896)
C8: at (3.402, -0.741, 2.003)
C9: at (3.738, -1.742, 3.060)
O10: at (4.178, -0.121, 1.332)
S11: at (-2.837, 0.178, -0.857)
C12: at (-3.645, 1.595, -0.178)
O13: at (-3.600, -0.266, -1.985)
O14: at (-2.546, -0.730, 0.216)
H15: at (-0.608, 0.381, -4.100)
H16: at (0.282, -1.218, -3.837)
H17: at (-0.179, -1.098, -1.440)
H18: at (-1.532, 1.557, -2.241)
H19: at (-0.454, -0.188, 1.333)
H20: at (2.329, 0.869, 0.457)
H21: at (3.246, -2.687, 2.840)
H22: at (4.812, -1.874, 3.102)
H23: at (3.365, -1.391, 4.020)
H24: at (-4.613, 1.226, 0.154)
H25: at (-3.070, 1.985, 0.654)
H26: at (-3.776, 2.339, -0.960)

SMILES: C=C[C@H](S/C=C/OC(C)=O)S(C)(=O)=O